## Bonds broken and formed, computed (isolated molecules, 298.15 K, bond dissociation enthalpies in kJ/mol, from a machine-learned potential, ±1.8 kJ/mol)

NN=CCC(=O)O + C -> CC=NN + CC(=O)O: ΔH 6.1 kJ/mol
  broken: C-C in NN=CCC(=O)O 373.2, C-H in C 438.0
  formed: C-C in CC=NN 392.5, C-H in CC(=O)O 412.6

NN=CCF + C -> CCF + C=NN: ΔH 18.0 kJ/mol
  broken: C-C in NN=CCF 392.6, C-H in C 438.0
  formed: C-C in CCF 388.2, C-H in C=NN 424.4